**Conformers (computed, gas phase, atoms numbered as in the SMILES, hydrogens last, machine-learned potential, ±0.4 kJ/mol)**

N#CC/C=C\[C@H](C=O)[C@@H]1CO1:

| conformer | shape | energy above the lowest (kJ/mol) |
| --- | --- | --- |
| 1 | C2-C3-C4-C5 -87°; C4-C5-C6-C7 -135°; C5-C6-C7-O8 2°; C5-C6-C9-C10 -101° | 0.0 |
| 2 | C2-C3-C4-C5 73°; C4-C5-C6-C7 -146°; C5-C6-C7-O8 -122°; C5-C6-C9-C10 16° | 0.1 |
| 3 | C2-C3-C4-C5 105°; C4-C5-C6-C7 -149°; C5-C6-C7-O8 -125°; C5-C6-C9-C10 17° | 0.4 |
| 4 | C2-C3-C4-C5 -130°; C4-C5-C6-C7 -71°; C5-C6-C7-O8 25°; C5-C6-C9-C10 -97° | 1.9 |

N#CC/C=C\[C@H](C=O)c1ccc(Cl)cc1:

| conformer | shape | energy above the lowest (kJ/mol) |
| --- | --- | --- |
| 1 | C2-C3-C4-C5 53°; C4-C5-C6-C7 178°; C5-C6-C7-O8 -3°; C5-C6-C9-C10 50° | 0.0 |
| 2 | C2-C3-C4-C5 -38°; C4-C5-C6-C7 -54°; C5-C6-C7-O8 -6°; C5-C6-C9-C10 -122° | 4.4 |
| 3 | C2-C3-C4-C5 -62°; C4-C5-C6-C7 -116°; C5-C6-C7-O8 -1°; C5-C6-C9-C10 -106° | 5.0 |
| 4 | C2-C3-C4-C5 -117°; C4-C5-C6-C7 -76°; C5-C6-C7-O8 104°; C5-C6-C9-C10 53° | 7.4 |

N#CC/C=C\[C@H](C=O)c1ccc(N)cc1:

| conformer | shape | energy above the lowest (kJ/mol) |
| --- | --- | --- |
| 1 | C2-C3-C4-C5 55°; C4-C5-C6-C7 177°; C5-C6-C7-O8 -5°; C5-C6-C9-C10 52°; C11-C12-N13-H24 27° | 0.0 |
| 2 | C2-C3-C4-C5 56°; C4-C5-C6-C7 177°; C5-C6-C7-O8 -4°; C5-C6-C9-C10 51°; C11-C12-N13-H24 -158° | 0.5 |
| 3 | C2-C3-C4-C5 -39°; C4-C5-C6-C7 -53°; C5-C6-C7-O8 -6°; C5-C6-C9-C10 60°; C11-C12-N13-H24 -157° | 5.5 |
| 4 | C2-C3-C4-C5 112°; C4-C5-C6-C7 -175°; C5-C6-C7-O8 -7°; C5-C6-C9-C10 -137°; C11-C12-N13-H24 -26° | 5.7 |
| 5 | C2-C3-C4-C5 -67°; C4-C5-C6-C7 -118°; C5-C6-C7-O8 -5°; C5-C6-C9-C10 -106°; C11-C12-N13-H24 156° | 6.1 |

N#CC/C=C/[C@H](F)C=O:

| conformer | shape | energy above the lowest (kJ/mol) |
| --- | --- | --- |
| 1 | C2-C3-C4-C5 -1°; C4-C5-C6-F7 2°; C5-C6-C8-O9 -76° | 0.0 |
| 2 | C2-C3-C4-C5 0°; C4-C5-C6-F7 -129°; C5-C6-C8-O9 -80° | 3.7 |
| 3 | C2-C3-C4-C5 121°; C4-C5-C6-F7 -2°; C5-C6-C8-O9 -65° | 3.7 |
| 4 | C2-C3-C4-C5 -124°; C4-C5-C6-F7 -1°; C5-C6-C8-O9 -69° | 3.8 |
| 5 | C2-C3-C4-C5 1°; C4-C5-C6-F7 5°; C5-C6-C8-O9 122° | 6.0 |